Geometry, computed (gas phase, Å, at the energy minimum)

16
C5H7F3S
H 1.1647 1.5344 -0.4416
H -2.2774 0.5606 1.2588
F 2.0420 -2.0907 -0.8768
F 0.4587 -3.4828 -0.4530
H -1.8867 0.6458 -0.4631
H -0.0873 -0.6011 1.7201
F 1.3974 -2.4002 1.1564
S -0.7213 2.2703 0.8758
C -0.0376 -1.2061 -0.2812
C -0.4776 -0.4508 0.7215
H 0.9614 3.2940 -0.4156
C 0.9655 -2.2920 -0.1014
C -1.4628 0.6511 0.5410
H -0.3921 -1.0836 -1.2960
H -0.0872 2.3077 -1.4481
C 0.4403 2.3434 -0.4967
SMILES: CSC/C=C/C(F)(F)F

20
C7H12S
H 0.3615 -2.1366 -0.2227
H 2.7956 0.7123 0.2660
H -0.3017 0.7994 -1.9038
H -3.1161 -0.0417 0.6667
H -1.9300 -1.7719 -0.6444
H -1.6303 0.8611 0.9387
H -1.0253 2.2101 -2.7004
C -1.3782 -1.0020 -0.1195
C 0.8634 -0.2759 0.7689
H -0.4629 2.3405 -1.0241
C 1.9770 -0.8599 1.6045
C -2.1539 0.2232 0.2292
H 2.5435 -0.9025 -0.5383
H 2.0159 -1.9362 1.6810
C -0.9238 1.6800 -1.7567
S -2.5799 1.2021 -1.2414
H 2.2642 -0.3277 2.4979
H 0.4636 0.6670 1.1106
C 2.2921 -0.2420 0.2783
C -0.0748 -1.1992 0.1096
SMILES: CSC/C=C\C1CC1

20
C6H12OS
C -0.8860 -0.6033 0.2914
H 0.1619 0.8711 -3.0048
C -1.1822 -0.2624 -2.1637
H -1.9065 0.5367 -1.9750
H 1.4263 1.1769 -0.0381
C 1.7353 1.7129 0.8567
H 0.7655 -1.7854 0.8012
H 2.6574 2.2538 0.6563
C -1.2049 -1.2545 -1.0166
H -0.2805 0.4970 2.6010
H -1.4626 -0.7656 -3.0926
H 0.5902 -0.9262 3.1844
H -0.4891 -2.0518 -1.2197
H 0.9641 2.4245 1.1479
H -1.5079 0.2413 0.5789
C 0.1172 -0.9648 1.0905
O 0.1322 0.2701 -2.2592
S 2.0930 0.5753 2.2053
C 0.4782 -0.2427 2.3427
H -2.2015 -1.7029 -0.9868
SMILES: CSC/C=C/CCO

18
C5H11NS
H 1.7000 -1.9221 -0.4437
H 2.9397 -0.6789 -0.5839
H 1.1478 1.0951 -0.1944
C 2.0006 -0.9307 -0.0875
H -0.3747 -1.2875 -1.3654
C -2.1974 0.8924 1.0813
H -1.5030 0.6426 -2.5339
C -1.2240 0.7384 -1.4845
S -2.7714 0.4797 -0.5727
H -1.8685 1.9289 1.1266
H -1.3860 0.2352 1.3857
H 1.4256 -1.1886 1.8559
C -0.1727 -0.2512 -1.1138
H -0.8789 1.7591 -1.3165
H -3.0415 0.7570 1.7528
H 3.0079 -1.4704 1.6133
C 0.9544 0.0642 -0.4741
N 2.2421 -0.8632 1.3550
SMILES: CSC/C=C/CN

17
C5H10OS
C -1.3794 -0.7457 0.7813
C 0.1716 1.0195 -0.0608
S -1.0248 -2.4972 0.4701
H 1.1156 -3.4822 0.4910
C 0.7378 1.8976 -1.1288
H 1.0302 -2.1759 1.6855
C -0.8116 0.1422 -0.2727
C 0.7622 -2.4702 0.6723
H -0.3873 3.4169 -0.6914
H 1.8166 1.7683 -1.2032
H -1.2117 0.0188 -1.2742
O 0.5505 3.2776 -0.8364
H -1.0041 -0.4737 1.7683
H 0.5777 1.1474 0.9378
H 0.2996 1.6369 -2.0963
H -2.4675 -0.6857 0.8012
H 1.2248 -1.7947 -0.0437
SMILES: CSC/C=C/CO

13
C4H7FS
C -0.1375 1.1800 -0.5412
H 1.5572 -0.1264 -0.4697
F -0.5804 2.7768 1.0970
C 0.6617 0.0391 -1.0697
H 0.9774 1.5008 1.2612
H 0.9769 0.2278 -2.0952
H -1.0713 -0.9574 1.0586
C -0.5357 -1.7869 0.6028
H 0.4171 -1.9365 1.1074
H -1.1321 -2.6909 0.6960
H -0.9979 1.5150 -1.1048
C 0.1530 1.7620 0.6132
S -0.2883 -1.5035 -1.1557
SMILES: CSC/C=C/F